Calculated bond lengths and angles (isolated molecules, atoms numbered as in the SMILES, hydrogens last)

**CC(=O)Cc1ccc([C@H]2CO2)s1**

bond	length (Å)
C1-C2	1.506
C2=O3	1.210
C2-C4	1.525
C4-C5	1.496
C5:C6	1.366
C6:C7	1.423
C7:C8	1.365
C8-C9	1.477
C9-C10	1.467
C10-O11	1.430
C8:S12	1.721
S12:C5	1.725
O11-C9	1.425
C1-H13	1.085
C1-H14	1.090
C1-H15	1.090
C4-H16	1.093
C4-H17	1.088
C6-H18	1.080
C7-H19	1.079
C9-H20	1.084
C10-H21	1.082
C10-H22	1.082

angle	value (degrees)
C1-C2-O3	122.4
C1-C2-C4	116.9
O3-C2-C4	120.7
C2-C4-C5	113.2
C4-C5-C6	128.6
C4-C5-S12	120.6
C6-C5-S12	110.7
C5-C6-C7	113.3
C6-C7-C8	112.5
C7-C8-C9	127.7
C7-C8-S12	111.3
C9-C8-S12	121.0
C8-C9-C10	121.1
C8-C9-O11	115.4

**C#CC/C=C/[C@H](CC=C)OC=C**

bond	length (Å)
C1#C2	1.205
C2-C3	1.460
C3-C4	1.505
C4=C5	1.329
C5-C6	1.500
C6-C7	1.527
C7-C8	1.496
C8=C9	1.332
C6-O10	1.424
O10-C11	1.357
C11=C12	1.333
C1-H13	1.061
C3-H14	1.093
C3-H15	1.092
C4-H16	1.083
C5-H17	1.085
C6-H18	1.096
C7-H19	1.091
C7-H20	1.093
C8-H21	1.083
C9-H22	1.083
C9-H23	1.080
C11-H24	1.081
C12-H25	1.078
C12-H26	1.078

angle	value (degrees)
C1-C2-C3	179.4
C2-C3-C4	114.6
C3-C4-C5	125.2
C4-C5-C6	124.6
C5-C6-C7	110.8
C5-C6-O10	113.0
C7-C6-O10	106.1
C6-C7-C8	112.6
C7-C8-C9	124.0
C6-O10-C11	117.6
O10-C11-C12	128.3

**C#CC/C=C\[C@H](CC=C)OC=C**

bond	length (Å)
C1#C2	1.205
C2-C3	1.465
C3-C4	1.507
C4=C5	1.332
C5-C6	1.502
C6-C7	1.526
C7-C8	1.495
C8=C9	1.331
C6-O10	1.424
O10-C11	1.354
C11=C12	1.334
C1-H13	1.061
C3-H14	1.092
C3-H15	1.090
C4-H16	1.083
C5-H17	1.084
C6-H18	1.095
C7-H19	1.093
C7-H20	1.091
C8-H21	1.086
C9-H22	1.080
C9-H23	1.082
C11-H24	1.081
C12-H25	1.078
C12-H26	1.078

angle	value (degrees)
C1-C2-C3	178.8
C2-C3-C4	111.7
C3-C4-C5	125.2
C4-C5-C6	125.8
C5-C6-C7	111.2
C5-C6-O10	110.6
C7-C6-O10	106.4
C6-C7-C8	112.5
C7-C8-C9	124.5
C6-O10-C11	116.9
O10-C11-C12	128.3

**O=NCCCl**

bond	length (Å)
O1=N2	1.208
N2-C3	1.485
C3-C4	1.509
C4-Cl5	1.782
C3-H6	1.091
C3-H7	1.091
C4-H8	1.084
C4-H9	1.084

angle	value (degrees)
O1-N2-C3	113.7
N2-C3-C4	114.7
C3-C4-Cl5	108.9

**Cn1nnc2c(CCSc3nccnn3)c(Cl)c(S(N)(=O)=O)cc21**

bond	length (Å)
C1-N2	1.443
N2:N3	1.351
N3:N4	1.294
N4:C5	1.375
C5:C6	1.404
C6-C7	1.498
C7-C8	1.533
C8-S9	1.810
S9-C10	1.744
C10:N11	1.349
N11:C12	1.316
C12:C13	1.398
C13:N14	1.323
N14:N15	1.334
C6:C16	1.385
C16-Cl17	1.734
C16:C18	1.419
C18-S19	1.785
S19-N20	1.624
S19=O21	1.426
S19=O22	1.423
C18:C23	1.382
C23:C24	1.395
C24:N2	1.356
C24:C5	1.395
N15:C10	1.334
C1-H25	1.088
C1-H26	1.085
C1-H27	1.088
C7-H28	1.090
C7-H29	1.089
C8-H30	1.087
C8-H31	1.089
C12-H32	1.082
C13-H33	1.080
N20-H34	1.020
N20-H35	1.011
C23-H36	1.079

angle	value (degrees)
C1-N2-N3	120.8
C1-N2-C24	129.3
N3-N2-C24	109.9
N2-N3-N4	109.6
N3-N4-C5	107.9
N4-C5-C6	129.6
N4-C5-C24	108.5
C6-C5-C24	121.9
C5-C6-C7	120.6
C5-C6-C16	115.5
C7-C6-C16	123.6
C6-C7-C8	111.6
C7-C8-S9	113.7
C8-S9-C10	104.0

**CC(=O)OC(=O)C(=O)C#N**

bond	length (Å)
C1-C2	1.488
C2=O3	1.195
C2-O4	1.388
O4-C5	1.363
C5=O6	1.189
C5-C7	1.530
C7=O8	1.200
C7-C9	1.465
C9#N10	1.157
C1-H11	1.087
C1-H12	1.083
C1-H13	1.088

angle	value (degrees)
C1-C2-O3	128.3
C1-C2-O4	110.7
O3-C2-O4	121.0
C2-O4-C5	115.7
O4-C5-O6	122.9
O4-C5-C7	115.1
O6-C5-C7	121.5
C5-C7-O8	122.7
C5-C7-C9	114.3
O8-C7-C9	122.8
C7-C9-N10	178.5